Reaction thermochemistry, calculated (isolated molecules, 298.15 K, ±2 kJ/mol):

reaction: type | ΔH (kJ/mol) | Gibbs energy of reaction (kJ/mol)
- N#CCNCCO + chlorine, ClCl = N#CCNCC(O)Cl + hydrogen chloride, Cl: chlorination of a saturated carbon | -141 | -138
- N#CCNCCO + methane, C = CCNCC#N + methanol, CO: exchange of groups with methane | 27 | 18
- N#CCNCCO = C=CNCC#N + water, O: loss of water | 24 | -22
- N#CCNCCO = N#CCNCC=O + hydrogen, [H][H]: loss of hydrogen from the alcohol | 79 | 42
- NC(=O)CNCC=O + hydrogen cyanide, C#N = N#CC(O)CNCC(N)=O: addition of hydrogen cyanide to the carbonyl group | -60 | -14
- NC(=O)CNCC=O + chlorine, ClCl = NC(=O)CNC(Cl)C=O + hydrogen chloride, Cl: chlorination of a saturated carbon | -133 | -132
- NC(=O)CNCC=O + methane, C = CCNCC=O + formamide, NC=O: exchange of groups with methane | 40 | 30
- NC(=O)CNCC=O + methane, C = formaldehyde, C=O + CCNCC(N)=O: exchange of groups with methane | 40 | 34
- NC(=O)CNCCl + methane, C = acetamide, CC(N)=O + CNCCl: exchange of groups with methane | 16 | 2
- NC(=O)CNCCl + methane, C = CCNCCl + formamide, NC=O: exchange of groups with methane | 33 | 23
- NC(=O)CNCCl + chlorine, ClCl = NC(=O)C(Cl)NCCl + hydrogen chloride, Cl: chlorination of a saturated carbon | -127 | -124
- NC(=O)CNCCl + water, O = ammonia, N + O=C(O)CNCCl: hydrolysis of the C(=O)-N bond | 6 | 6
- NC(=O)CNCO + methane, C = CCNCO + formamide, NC=O: exchange of groups with methane | 43 | 32
- NC(=O)CNCO = NC(=O)CNC=O + hydrogen, [H][H]: loss of hydrogen from the alcohol | 8 | -28
- NC(=O)CNCO + chlorine, ClCl = NC(=O)C(Cl)NCO + hydrogen chloride, Cl: chlorination of a saturated carbon | -121 | -120
- NC(=O)CNCO + methane, C = acetamide, CC(N)=O + CNCO: exchange of groups with methane | 26 | 11